Proton affinities, computed (gas phase, 298.15 K, ±2 kJ/mol):

N#Cc1ccc(CN(C=O)CC(F)(F)F)cc1

ion formed: atom, proton affinity (kJ/mol)
N#Cc1ccc(CN(C=[OH+])CC(F)(F)F)cc1: O, 840.0
[NH+]#Cc1ccc(CN(C=O)CC(F)(F)F)cc1: N, 819.2

NCN(C=O)CC(N)=O

NC(=O)CN(C=O)C[NH3+]: N, 952.9
NCN(C=O)CC(N)=[OH+]: O, 928.7
NCN(C=[OH+])CC(N)=O: O, 911.9

NCN(C=O)Cc1ccc(F)cc1

[NH3+]CN(C=O)Cc1ccc(F)cc1: N, 927.3
NCN(C=[OH+])Cc1ccc(F)cc1: O, 918.2

Nc1ccc(CN(C=O)CC(=O)O)cc1

Nc1ccc(CN(C=[OH+])CC(=O)O)cc1: O, 909.4
[NH3+]c1ccc(CN(C=O)CC(=O)O)cc1: N, 883.6

O=CCN(C=O)COc1ccccc1

O=CCN(C=[OH+])COc1ccccc1: O, 878.0
O=CCN(C=O)C[OH+]c1ccccc1: O, 852.6

O=CN(CB(O)O)Cc1ccccc1

OB(O)CN(C=[OH+])Cc1ccccc1: O, 910.0